Vibrations, computed (gas phase, harmonic)

CC(=O)CC[C@@H](C)OC(=O)CC(F)F, C9H14F2O3

Frequencies (harmonic, cm-1): 20, 28, 53, 76, 92, 104, 116, 134, 138, 219, 224, 243, 269, 304, 353, 381, 408, 450, 477, 497, 510, 564, 603, 630, 742, 765, 793, 865, 907, 912, 935, 977, 986, 1030, 1039, 1080, 1112, 1115, 1151, 1152, 1170, 1204, 1225, 1228, 1268, 1281, 1350, 1356, 1380, 1391, 1407, 1410, 1418, 1428, 1449, 1465, 1468, 1472, 1476, 1487, 1498, 1506, 1775, 1781, 3034, 3044, 3047, 3051, 3080, 3081, 3104, 3116, 3117, 3132, 3135, 3137, 3149, 3163
Zero-point energy: 596.5 kJ/mol
Entropy at 298.15 K (vibrations below 60 cm^-1 counted as 60): 526.0 J/(mol K)
Rotational constants (GHz): 0.923, 0.427, 0.329

CC(=O)CC[C@@H](C)OC(=O)CF, C8H13FO3

Frequencies (harmonic, cm-1): 35, 51, 62, 80, 122, 136, 149, 154, 199, 242, 279, 286, 353, 374, 424, 487, 506, 558, 593, 614, 655, 761, 828, 858, 901, 933, 964, 1001, 1022, 1038, 1045, 1079, 1105, 1136, 1173, 1207, 1227, 1266, 1283, 1320, 1365, 1380, 1390, 1395, 1410, 1413, 1428, 1468, 1471, 1483, 1483, 1486, 1497, 1512, 1772, 1803, 3039, 3042, 3050, 3060, 3083, 3093, 3097, 3114, 3114, 3132, 3137, 3144, 3164
Zero-point energy: 541.5 kJ/mol
Entropy at 298.15 K (vibrations below 60 cm^-1 counted as 60): 483.6 J/(mol K)
Rotational constants (GHz): 0.996, 0.914, 0.665

CC(=O)NCC(=O)O[C@@H](C)CC1CC1, C10H17NO3

Frequencies (harmonic, cm-1): 19, 32, 45, 54, 65, 75, 97, 117, 159, 174, 198, 235, 245, 298, 312, 365, 407, 460, 469, 494, 510, 599, 625, 643, 720, 780, 808, 834, 852, 901, 931, 947, 962, 998, 1002, 1015, 1026, 1043, 1057, 1062, 1077, 1139, 1152, 1163, 1182, 1197, 1205, 1228, 1243, 1246, 1282, 1288, 1313, 1381, 1390, 1403, 1417, 1427, 1438, 1473, 1480, 1481, 1491, 1498, 1501, 1509, 1520, 1554, 1740, 1786, 3029, 3046, 3056, 3059, 3072, 3088, 3090, 3126, 3140, 3140, 3142, 3146, 3152, 3173, 3227, 3240, 3635
Zero-point energy: 696.2 kJ/mol
Entropy at 298.15 K (vibrations below 60 cm^-1 counted as 60): 542.8 J/(mol K)
Rotational constants (GHz): 1.324, 0.260, 0.240

CC(=O)NCC(=O)O[C@@H](C)CC=O, C8H13NO4

Frequencies (harmonic, cm-1): 20, 34, 42, 52, 78, 84, 110, 148, 172, 180, 205, 244, 249, 301, 370, 403, 451, 460, 500, 594, 626, 639, 694, 717, 744, 864, 894, 956, 984, 986, 997, 1016, 1026, 1062, 1112, 1148, 1176, 1184, 1240, 1250, 1258, 1282, 1321, 1383, 1402, 1410, 1421, 1422, 1428, 1451, 1481, 1491, 1498, 1501, 1510, 1555, 1741, 1784, 1792, 2937, 3038, 3046, 3056, 3059, 3079, 3093, 3108, 3128, 3142, 3143, 3151, 3638
Zero-point energy: 554.8 kJ/mol
Entropy at 298.15 K (vibrations below 60 cm^-1 counted as 60): 521.9 J/(mol K)
Rotational constants (GHz): 1.627, 0.327, 0.303

CC(=O)NCC(=O)O[C@@H](C)CCCO, C9H17NO4

Frequencies (harmonic, cm-1): 15, 42, 60, 67, 77, 88, 94, 118, 175, 190, 191, 240, 272, 299, 304, 335, 396, 429, 464, 471, 488, 517, 564, 582, 615, 654, 750, 768, 859, 877, 884, 931, 942, 968, 1010, 1030, 1059, 1064, 1074, 1101, 1113, 1147, 1162, 1165, 1205, 1251, 1265, 1290, 1312, 1319, 1329, 1375, 1388, 1402, 1408, 1413, 1421, 1426, 1450, 1465, 1480, 1481, 1494, 1498, 1499, 1506, 1518, 1555, 1740, 1794, 3012, 3038, 3044, 3046, 3060, 3071, 3082, 3089, 3097, 3104, 3130, 3131, 3144, 3151, 3154, 3658, 3760
Zero-point energy: 698.1 kJ/mol
Entropy at 298.15 K (vibrations below 60 cm^-1 counted as 60): 539.3 J/(mol K)
Rotational constants (GHz): 0.874, 0.503, 0.367

CC(=O)NCC(=O)O[C@@H](C)COC(C)=O, C9H15NO5

Frequencies (harmonic, cm-1): 17, 38, 44, 52, 63, 89, 91, 100, 110, 119, 172, 196, 217, 230, 275, 302, 328, 369, 418, 454, 465, 500, 522, 591, 603, 621, 643, 681, 717, 843, 863, 919, 957, 967, 996, 1012, 1015, 1027, 1062, 1072, 1095, 1115, 1170, 1182, 1191, 1241, 1245, 1266, 1284, 1319, 1352, 1380, 1401, 1406, 1420, 1427, 1436, 1480, 1481, 1483, 1489, 1492, 1499, 1501, 1508, 1552, 1743, 1788, 1807, 3051, 3057, 3059, 3065, 3080, 3090, 3118, 3133, 3139, 3143, 3145, 3148, 3156, 3181, 3637
Zero-point energy: 644.3 kJ/mol
Entropy at 298.15 K (vibrations below 60 cm^-1 counted as 60): 568.1 J/(mol K)
Rotational constants (GHz): 0.942, 0.305, 0.252